## Calculated torsional energies (gas phase, the rest relaxed at each angle, atoms numbered as in the SMILES, hydrogens last, ±0.004 eV)

### N/C=C/c1ccco1

C2-C3-C4-C5 angle (degrees): torsional energy (eV)
0: 0.065
30: 0.059
60: 0.112
90: 0.189
120: 0.163
150: 0.048
180: 0.000
210: 0.048
240: 0.163
270: 0.189
300: 0.112
330: 0.059

### CC[C@@](C)(N)C#N

C1-C2-C3-C4 angle (degrees): torsional energy (eV)
0: 0.246
30: 0.117
60: 0.010
90: 0.086
120: 0.198
150: 0.097
180: 0.000
210: 0.104
240: 0.246
270: 0.139
300: 0.043
330: 0.124

### CC(=O)Nc1cccs1

C1-C2-N4-C5 angle (degrees): torsional energy (eV)
0: 0.025
30: 0.067
60: 0.202
90: 0.453
120: 0.311
150: 0.072
180: 0.000
210: 0.072
240: 0.311
270: 0.453
300: 0.202
330: 0.067

### FC(F)(F)c1ccc(C2=CC2)cc1

F1-C2-C5-C6 angle (degrees): torsional energy (eV)
0: 0.003
30: 0.001
60: 0.000
90: 0.001
120: 0.003
150: 0.001
180: 0.000
210: 0.001
240: 0.003
270: 0.001
300: 0.000
330: 0.001

### C=C[C@@](C)(N)C#N

C1-C2-C3-C4 angle (degrees): torsional energy (eV)
0: 0.105
30: 0.127
60: 0.128
90: 0.043
120: 0.000
150: 0.054
180: 0.162
210: 0.140
240: 0.048
270: 0.061
300: 0.140
330: 0.149